Calculated positions (Å) and forces (eV/Å, ±0.009), distorted molecules. Atoms in the order of the SMILES, hydrogens last

CC#C/C=C\C(=O)OCF

Energy above the relaxed shape: 1.225 eV

atom x y z Fx Fy Fz
C1 0.369 -1.247 3.532 -0.622 1.048 1.667
C2 -0.118 -1.364 2.215 0.053 -0.606 -1.299
C3 -0.402 -1.511 1.056 -1.565 -0.176 -2.794
C4 -0.984 -1.648 -0.328 2.646 1.579 3.166
C5 -0.774 -0.808 -1.323 0.579 2.150 -1.605
C6 0.007 0.527 -1.180 -6.079 -5.042 -10.053
O7 0.382 0.978 -0.258 4.458 4.589 8.916
O8 -0.121 1.249 -2.476 0.657 -0.953 2.050
C9 0.551 2.460 -2.436 0.004 -0.421 -2.149
F10 1.905 2.248 -2.657 -0.245 0.006 -0.414
H11 0.858 -2.120 3.907 0.321 -0.598 0.043
H12 1.037 -0.399 3.597 0.218 0.127 0.159
H13 -0.493 -1.040 4.190 0.432 -0.053 -0.013
H14 -1.477 -2.510 -0.557 -1.482 -2.174 -0.175
H15 -1.269 -0.965 -2.293 0.510 0.019 0.540
H16 0.555 2.948 -1.505 -0.662 0.578 1.166
H17 0.090 3.020 -3.285 0.774 -0.072 0.795

Bond to hydrogen, length, relaxed length, force on H away from its neighbour:
C1–H11 1.069 1.088 0.651
C1–H12 1.081 1.088 0.244
C1–H13 1.104 1.089 -0.355
C4–H14 1.019 1.083 2.595
C5–H15 1.100 1.079 -0.708
C9–H16 1.051 1.085 1.299
C9–H17 1.117 1.084 -0.960

N#CCN(C=O)CCl

Energy above the relaxed shape: 1.195 eV

atom x y z Fx Fy Fz
N1 -1.639 -2.608 -0.387 -0.006 0.013 0.009
C2 -1.384 -1.487 -0.502 0.041 0.034 0.003
C3 -1.003 -0.078 -0.647 -0.280 -0.133 -0.121
N4 0.073 0.262 0.260 1.626 -0.987 -0.986
C5 -0.034 1.413 1.003 0.043 0.785 0.361
O6 -1.022 2.102 1.053 0.161 -0.264 -0.059
C7 1.322 -0.393 0.120 -0.979 0.866 -0.148
Cl8 2.450 0.241 -1.839 -1.414 -0.764 2.368
H9 -0.705 0.103 -1.681 0.095 0.031 0.028
H10 -1.846 0.566 -0.406 -0.009 -0.012 0.002
H11 0.883 1.627 1.568 -0.030 -0.001 -0.023
H12 1.970 -0.134 0.950 0.448 0.350 -0.521
H13 1.193 -1.468 0.056 0.303 0.080 -0.912

Bond to hydrogen, length, relaxed length, force on H away from its neighbour:
C3–H9 1.091 1.091 0.005
C3–H10 1.088 1.088 0.000
C5–H11 1.098 1.098 -0.037
C7–H12 1.084 1.084 -0.047
C7–H13 1.085 1.085 -0.062

C[S@@](=O)NC(=S)NCN

Energy above the relaxed shape: 0.324 eV

atom x y z Fx Fy Fz
C1 -2.305 -1.937 -1.642 1.212 -0.794 3.612
S2 -1.307 -0.481 -1.275 0.912 -0.531 -1.866
O3 -2.182 0.547 -0.766 -1.011 0.844 0.755
N4 -0.498 -1.181 0.040 0.682 -1.447 0.349
C5 0.550 -0.461 0.623 0.145 0.609 0.417
S6 1.906 -1.264 1.223 -0.785 0.506 -0.422
N7 0.323 0.879 0.702 2.157 -1.257 0.437
C8 1.332 1.795 1.295 -0.120 -0.607 0.520
N9 2.507 2.099 0.535 0.960 -1.970 0.620
H10 -2.813 -2.128 -0.638 0.366 0.032 -1.429
H11 -1.623 -2.772 -1.868 -0.414 0.326 -0.171
H12 -2.990 -1.713 -2.387 -1.088 0.416 -1.416
H13 -0.207 -2.177 -0.088 -0.442 1.170 0.170
H14 -0.554 1.236 0.428 -1.095 0.389 -0.330
H15 0.807 2.704 1.491 -0.419 0.566 0.110
H16 1.648 1.366 2.260 -0.166 0.084 -0.450
H17 2.269 2.383 -0.379 -0.324 0.519 -1.110
H18 3.050 1.209 0.420 -0.569 1.146 0.207

Bond to hydrogen, length, relaxed length, force on H away from its neighbour:
C1–H10 1.141 1.087 -1.425
C1–H11 1.102 1.089 -0.468
C1–H12 1.037 1.087 1.827
N4–H13 1.046 1.012 -1.258
N7–H14 0.986 1.011 1.207
C8–H15 1.068 1.087 0.708
C8–H16 1.102 1.086 -0.474
N9–H17 0.986 1.010 1.256
N9–H18 1.049 1.011 -1.290

CC(=O)O/C=C\C=C\[N+](=O)[O-]

Energy above the relaxed shape: 1.026 eV

atom x y z Fx Fy Fz
C1 -0.373 -0.210 -3.423 1.099 2.339 1.303
C2 -0.250 -1.202 -2.360 0.964 -4.482 -0.756
O3 -0.176 -2.429 -2.552 -0.417 2.530 0.416
O4 -0.117 -0.676 -1.152 -0.331 1.958 0.915
C5 -0.056 -1.452 -0.033 0.560 -0.637 -0.598
C6 0.111 -0.905 1.186 -0.181 -2.597 -0.368
C7 0.157 0.485 1.514 -0.711 -2.008 -4.204
C8 0.270 0.847 2.718 -0.266 6.248 0.207
N9 0.252 2.368 2.912 0.995 0.445 0.652
O10 0.176 3.137 1.933 -0.118 -1.199 1.699
O11 0.446 2.716 4.109 -0.588 -0.318 -2.112
H12 -0.372 -0.667 -4.363 -0.543 -0.573 -1.242
H13 -1.209 0.439 -3.156 -0.137 -0.107 -0.610
H14 0.525 0.475 -3.389 -0.807 -0.714 0.100
H15 -0.034 -2.512 -0.329 -0.160 0.466 0.805
H16 0.169 -1.713 1.953 0.028 1.116 -0.323
H17 0.019 1.201 0.699 0.197 -0.080 0.510
H18 0.363 0.484 3.630 0.417 -2.389 3.606

Bond to hydrogen, length, relaxed length, force on H away from its neighbour:
C1–H12 1.045 1.083 1.367
C1–H13 1.092 1.088 -0.108
C1–H14 1.130 1.088 -1.071
C5–H15 1.101 1.079 -0.668
C6–H16 1.116 1.081 -1.029
C7–H17 1.094 1.080 -0.457
C8–H18 0.986 1.077 4.254